Computed geometry and vibrations (isolated molecules, Å, at the energy minimum):

**CC(=O)N[C@H]1CCCO[C@H]([C@@H](C)O)[C@H](C)C1, C12H23NO3**

Harmonic vibrations (cm^-1): 40, 58, 60, 65, 82, 107, 135, 172, 194, 201, 236, 248, 261, 264, 270, 295, 335, 340, 355, 377, 410, 414, 456, 464, 477, 523, 546, 573, 625, 656, 672, 797, 822, 856, 884, 889, 918, 937, 958, 982, 994, 1005, 1012, 1041, 1059, 1060, 1090, 1094, 1107, 1115, 1126, 1160, 1173, 1186, 1218, 1234, 1258, 1271, 1284, 1292, 1312, 1321, 1343, 1359, 1364, 1377, 1384, 1401, 1403, 1405, 1410, 1412, 1415, 1428, 1432, 1441, 1478, 1483, 1485, 1492, 1495, 1504, 1509, 1509, 1516, 1520, 1542, 1736, 2972, 2991, 3016, 3020, 3030, 3033, 3035, 3048, 3054, 3065, 3077, 3083, 3087, 3101, 3105, 3108, 3112, 3132, 3132, 3133, 3156, 3647, 3792
Zero-point energy: 218.9 kcal/mol
Entropy at 298.15 K (vibrations below 60 cm^-1 counted as 60): 559.4 J/(mol K)
Rotational constants (GHz): 0.796, 0.314, 0.297

39
CC(=O)N[C@H]1CCCO[C@H]([C@@H](C)O)[C@H](C)C1
C -0.958 -1.312 0.698
C 3.215 1.160 -0.624
C 4.643 1.316 -0.159
H 2.870 -0.227 0.836
H -1.764 -1.403 -1.942
C -1.504 -0.354 -2.109
H 1.094 -1.586 1.113
C 0.446 -0.732 0.878
H -3.042 0.105 2.074
H -2.926 -1.001 -0.038
O 2.769 1.784 -1.574
N 2.463 0.263 0.060
H -0.883 -2.073 -0.084
H -0.903 1.252 2.405
H -1.381 -1.356 2.830
C -0.074 -0.221 -2.592
H -3.429 1.581 -0.248
H 1.952 -0.661 -2.141
C 1.076 0.002 -0.306
C 0.990 -0.761 -1.642
H 0.478 -0.077 1.749
H 0.838 -1.829 -1.456
O -3.739 1.292 0.616
H 4.902 2.371 -0.186
H -0.697 -2.850 2.200
C -1.634 1.687 1.726
H 5.294 0.792 -0.856
H -2.190 0.038 -2.863
H 0.137 0.834 -2.775
C -2.071 -0.365 0.229
C -1.383 -2.034 1.976
O -1.703 0.394 -0.913
H 0.003 -0.735 -3.553
H -1.108 2.153 0.894
H -2.181 2.457 2.266
H -2.385 -2.452 1.881
C -2.627 0.651 1.227
H 4.809 0.923 0.842
H 0.602 0.972 -0.440

**CC(=O)N[C@H]1CCCO[C@H]([C@@H](C)O)[C@@H](C)C1, C12H23NO3**

Harmonic vibrations (cm^-1): 35, 51, 60, 74, 83, 90, 125, 151, 177, 199, 216, 247, 254, 263, 289, 308, 332, 342, 358, 362, 406, 415, 446, 453, 465, 498, 532, 552, 636, 644, 662, 814, 843, 866, 894, 900, 909, 940, 969, 979, 990, 1001, 1012, 1050, 1060, 1077, 1082, 1095, 1110, 1125, 1136, 1153, 1170, 1189, 1194, 1215, 1252, 1273, 1290, 1291, 1302, 1318, 1320, 1350, 1363, 1375, 1381, 1393, 1398, 1403, 1405, 1411, 1413, 1417, 1436, 1439, 1478, 1479, 1486, 1494, 1498, 1503, 1503, 1508, 1514, 1522, 1542, 1733, 2998, 3010, 3013, 3019, 3028, 3035, 3043, 3055, 3055, 3060, 3067, 3071, 3081, 3085, 3093, 3104, 3121, 3124, 3133, 3136, 3152, 3651, 3796
Zero-point energy: 218.6 kcal/mol
Entropy at 298.15 K (vibrations below 60 cm^-1 counted as 60): 563.4 J/(mol K)
Rotational constants (GHz): 0.792, 0.336, 0.270

39
CC(=O)N[C@H]1CCCO[C@H]([C@@H](C)O)[C@@H](C)C1
H 0.696 3.641 0.769
C 2.182 1.291 1.052
H -3.023 -0.613 -0.655
H 3.180 -3.904 -1.593
C -0.290 -1.448 -0.162
O 2.002 -1.545 -1.701
H 1.550 -1.162 0.892
H 1.118 2.851 -1.543
C 2.107 -3.936 -1.760
H 0.136 4.321 -1.568
C -0.264 1.728 0.708
C -2.731 -0.797 0.381
C 1.516 -2.609 -1.350
H -1.906 0.400 1.980
C 0.599 -0.637 0.810
C 0.901 0.802 0.382
H 0.159 -0.640 1.813
H -2.016 3.385 0.213
C 0.150 3.273 -1.276
H 2.063 1.330 2.137
H -2.011 -2.726 -0.138
H -3.259 1.145 1.131
H -0.389 1.776 1.796
H 0.027 -3.560 -0.324
H -1.490 -2.200 1.454
O -1.282 3.891 0.575
H 1.939 -4.075 -2.826
H 3.003 0.613 0.824
C -1.641 -1.864 0.423
H 2.468 2.285 0.711
H 1.679 -4.779 -1.220
O -1.471 1.228 0.130
H 1.054 0.787 -0.698
C -0.114 3.167 0.215
H -0.452 -0.852 -1.061
N 0.404 -2.665 -0.579
H -0.621 2.743 -1.836
C -2.360 0.537 0.996
H -3.614 -1.181 0.897

**CC(=O)N[C@H]1CCCO[C@@H]([C@H](C)O)[C@H](C)C1, C12H23NO3**

Harmonic vibrations (cm^-1): 31, 48, 56, 71, 87, 104, 120, 169, 184, 203, 205, 237, 249, 269, 305, 321, 337, 365, 377, 394, 425, 427, 436, 474, 504, 509, 542, 576, 633, 640, 693, 785, 836, 864, 877, 900, 907, 946, 972, 981, 988, 1000, 1023, 1029, 1059, 1061, 1077, 1090, 1108, 1131, 1144, 1159, 1176, 1188, 1202, 1237, 1264, 1274, 1283, 1299, 1305, 1325, 1331, 1349, 1368, 1371, 1388, 1400, 1402, 1407, 1409, 1414, 1416, 1422, 1433, 1450, 1473, 1480, 1489, 1492, 1494, 1496, 1506, 1509, 1510, 1518, 1546, 1735, 2984, 2995, 3010, 3011, 3032, 3036, 3039, 3047, 3050, 3056, 3063, 3073, 3079, 3089, 3096, 3104, 3121, 3127, 3135, 3141, 3145, 3646, 3802
Zero-point energy: 219.0 kcal/mol
Entropy at 298.15 K (vibrations below 60 cm^-1 counted as 60): 558.7 J/(mol K)
Rotational constants (GHz): 0.882, 0.299, 0.257

39
CC(=O)N[C@H]1CCCO[C@@H]([C@H](C)O)[C@H](C)C1
O -2.468 0.040 2.788
H 3.993 3.668 -0.998
C 4.145 2.641 -1.323
N 2.671 0.824 -0.664
C -3.983 0.151 0.979
H 2.571 -1.646 -0.946
H 0.633 1.878 0.193
H -1.188 0.111 -1.925
H -1.885 -1.352 -0.186
H 0.493 -3.094 1.574
C 1.756 -1.362 -0.277
H -0.058 -2.034 -1.236
C 2.802 1.956 -1.399
H 2.148 -1.416 0.745
H -1.075 1.837 -1.607
H -1.694 -0.423 3.123
O 1.896 2.389 -2.094
H 4.574 2.669 -2.322
C -1.504 0.903 -1.245
C 0.615 -2.366 -0.441
H -2.589 0.973 -1.311
C 0.458 0.813 0.355
H -3.705 1.185 0.785
H -0.994 -3.310 0.641
H 1.003 0.136 -1.617
C -1.602 -0.737 0.675
H 1.016 -3.327 -0.769
C 1.411 0.089 -0.607
C -1.055 0.618 0.187
H 0.750 0.585 1.381
C -2.827 -0.613 1.581
H -1.495 1.379 0.836
H -4.818 0.150 1.675
H 4.841 2.148 -0.647
H -4.307 -0.309 0.046
O -0.636 -1.446 1.454
H -3.150 -1.637 1.805
C -0.161 -2.626 0.838
H 3.417 0.557 -0.047

**ONCN(O)C1CC1, C4H10N2O2**

Harmonic vibrations (cm^-1): 74, 100, 156, 194, 277, 279, 316, 383, 487, 503, 557, 605, 772, 818, 841, 879, 903, 967, 991, 1002, 1055, 1080, 1096, 1111, 1137, 1192, 1201, 1228, 1243, 1305, 1361, 1387, 1415, 1428, 1464, 1469, 1501, 1514, 3034, 3124, 3128, 3153, 3157, 3243, 3254, 3472, 3667, 3826
Zero-point energy: 96.3 kcal/mol
Entropy at 298.15 K (vibrations below 60 cm^-1 counted as 60): 379.0 J/(mol K)
Rotational constants (GHz): 3.622, 1.296, 1.136

18
ONCN(O)C1CC1
H 1.030 1.690 -0.890
O -0.399 -1.832 0.273
H -2.778 -1.005 -0.002
N -2.621 -0.004 0.063
H 2.147 1.901 0.538
C 2.200 -0.126 -0.395
O -2.527 0.465 -1.280
C 1.020 -0.006 0.516
C 1.605 1.225 -0.104
H -1.150 1.277 0.739
H 1.174 -0.177 1.576
H -1.661 0.155 -1.586
H -1.432 -0.186 1.731
C -1.358 0.209 0.714
H -0.165 -2.248 -0.560
N -0.251 -0.422 -0.006
H 2.016 -0.542 -1.374
H 3.151 -0.375 0.048